Conformers, computed (isolated molecules, atoms numbered as in the SMILES, hydrogens last, from a machine-learned potential, ±0.1 kcal/mol)

CC[C@H]1CCC[C@H]1C(C)C:

conformer	shape	ΔE (kcal/mol)
1	C1-C2-C3-C4 67°; C6-C7-C8-C9 178°	0.00
2	C1-C2-C3-C4 68°; C6-C7-C8-C9 -177°	0.76
3	C1-C2-C3-C4 157°; C6-C7-C8-C9 -175°	1.82
4	C1-C2-C3-C4 63°; C6-C7-C8-C9 53°	2.36
5	C1-C2-C3-C4 167°; C6-C7-C8-C9 -158°	3.23

CC[C@H]1CCC[C@@H]1C(C)C:

conformer	shape	ΔE (kcal/mol)
1	C1-C2-C3-C4 74°; C6-C7-C8-C9 179°	0.00
2	C1-C2-C3-C4 62°; C6-C7-C8-C9 178°	0.82
3	C1-C2-C3-C4 72°; C6-C7-C8-C9 -52°	1.01
4	C1-C2-C3-C4 179°; C6-C7-C8-C9 -58°	1.02

CC[C@H]1CCC[C@H]1C(F)(F)F:

conformer	shape	ΔE (kcal/mol)
1	C1-C2-C3-C4 61°; C6-C7-C8-F9 65°	0.00
2	C1-C2-C3-C4 172°; C6-C7-C8-F9 -177°	0.35
3	C1-C2-C3-C4 155°; C6-C7-C8-F9 57°	1.61
4	C1-C2-C3-C4 -51°; C6-C7-C8-F9 56°	2.04
5	C1-C2-C3-C4 -42°; C6-C7-C8-F9 -59°	2.78

CC[C@H]1CCC[C@H]1C(N)=O:

conformer	shape	ΔE (kcal/mol)
1	C1-C2-C3-C4 63°; C6-C7-C8-N9 -141°; C7-C8-N9-H24 -175°	0.00
2	C1-C2-C3-C4 64°; C6-C7-C8-N9 -139°; C7-C8-N9-H24 -4°	0.03
3	C1-C2-C3-C4 177°; C6-C7-C8-N9 -116°; C7-C8-N9-H24 7°	0.18
4	C1-C2-C3-C4 158°; C6-C7-C8-N9 -151°; C7-C8-N9-H24 2°	1.38
5	C1-C2-C3-C4 -59°; C6-C7-C8-N9 -161°; C7-C8-N9-H24 -4°	2.25